Conformers of CC(=O)ON1CC[C@@H](S(C)(=O)=O)C1 (calculated, gas phase, atoms numbered as in the SMILES, hydrogens last, ±0.4 kJ/mol)

| conformer | shape | relative energy (kJ/mol) |
| --- | --- | --- |
| 1 | C1-C2-O4-N5 178°; C2-O4-N5-C6 -160°; C7-C8-S9-C10 66° | 0.0 |
| 2 | C1-C2-O4-N5 175°; C2-O4-N5-C6 -168°; C7-C8-S9-C10 176° | 3.7 |
| 3 | C1-C2-O4-N5 -176°; C2-O4-N5-C6 168°; C7-C8-S9-C10 177° | 5.0 |
| 4 | C1-C2-O4-N5 0°; C2-O4-N5-C6 -128°; C7-C8-S9-C10 -71° | 7.1 |
| 5 | C1-C2-O4-N5 1°; C2-O4-N5-C6 -122°; C7-C8-S9-C10 179° | 8.8 |